Distorted molecules: calculated positions (Å), relaxed positions (Å), forces (eV/Å, ±0.009) and work on the way back, half of force times distance (eV); atoms in the order of the SMILES, hydrogens last

## CCCN(C=O)C[SiH3]

C1: at (-0.123, 1.708, -1.458); relaxed (-0.235, 1.652, -1.411); force (-10.125, -12.338, 6.268); work (1.060)
C2: at (-0.801, 1.649, -0.004); relaxed (-0.755, 1.589, 0.017); force (1.537, -0.910, 0.956); work (0.073)
C3: at (-1.337, 0.126, 0.461); relaxed (-1.455, 0.272, 0.331); force (-17.511, 20.293, -0.825); work (2.568)
N4: at (-0.715, -0.816, 0.389); relaxed (-0.580, -0.881, 0.257); force (6.265, -20.671, -8.374); work (1.647)
C5: at (-0.731, -1.928, -0.606); relaxed (-0.765, -1.864, -0.651); force (-3.187, 1.949, -2.871); work (0.181)
O6: at (0.005, -2.857, -0.852); relaxed (-0.085, -2.873, -0.719); force (-0.368, 1.441, 1.650); work (0.115)
C7: at (0.200, -1.207, 1.120); relaxed (0.472, -1.059, 1.252); force (9.015, 12.285, 7.796); work (2.650)
Si8: at (1.995, -0.498, 0.468); relaxed (2.204, -0.635, 0.627); force (1.620, -0.733, 5.061); work (0.622)
H9: at (0.028, 2.509, -1.679); relaxed (0.272, 2.596, -1.603); force (4.370, 16.218, -4.097); work (1.083)
H10: at (0.534, 1.007, -1.497); relaxed (0.472, 0.848, -1.611); force (4.578, -3.757, -0.600); work (0.191)
H11: at (-0.938, 1.448, -2.128); relaxed (-1.054, 1.558, -2.126); force (-0.137, -0.541, -0.343); work (-0.022)
H12: at (0.020, 1.765, 0.735); relaxed (0.064, 1.743, 0.722); force (-0.339, 0.699, -0.324); work (-0.013)
H13: at (-1.580, 2.442, 0.204); relaxed (-1.469, 2.396, 0.192); force (0.749, -1.171, -0.395); work (0.071)
H14: at (-2.289, 0.094, -0.361); relaxed (-2.266, 0.110, -0.381); force (1.920, -0.394, 1.784); work (0.001)
H15: at (-1.940, 0.270, 1.496); relaxed (-1.897, 0.313, 1.330); force (1.336, 0.054, -1.696); work (0.171)
H16: at (-1.609, -1.630, -1.255); relaxed (-1.603, -1.663, -1.334); force (0.369, -0.643, 0.201); work (0.004)
H17: at (0.565, -1.965, 1.466); relaxed (0.472, -2.106, 1.559); force (2.251, -9.732, 2.808); work (0.712)
H18: at (0.285, -0.469, 2.166); relaxed (0.224, -0.454, 2.125); force (-0.689, -1.837, -2.195); work (0.052)
H19: at (2.534, 0.890, 0.589); relaxed (2.350, 0.832, 0.508); force (-0.719, -0.027, -0.657); work (0.094)
H20: at (3.084, -1.084, 1.709); relaxed (3.189, -1.127, 1.610); force (-1.628, 0.546, -1.811); work (-0.008)
H21: at (2.219, -1.296, -0.623); relaxed (2.444, -1.245, -0.690); force (0.696, -0.728, -2.334); work (0.138)

Sum of the work: 11.389 eV. Energy above the relaxed shape: 10.908 eV

## O=CN(COC(F)(F)F)CC(F)F

O1: at (-0.672, 1.503, -2.455); relaxed (-0.613, 1.496, -2.561); force (0.375, -1.588, -1.047); work (0.072)
C2: at (-0.041, 0.561, -2.040); relaxed (0.060, 0.665, -1.997); force (-1.314, 3.662, 5.361); work (0.239)
N3: at (-0.062, 0.424, -0.432); relaxed (-0.030, 0.398, -0.658); force (4.544, -0.997, -10.755); work (1.301)
C4: at (0.895, -0.557, -0.161); relaxed (0.755, -0.619, -0.068); force (-14.182, 3.713, 16.380); work (1.639)
O5: at (-0.014, -1.772, 0.074); relaxed (-0.067, -1.804, 0.036); force (0.236, 0.117, -0.681); work (0.005)
C6: at (0.466, -2.782, 0.751); relaxed (0.487, -2.819, 0.715); force (2.876, 0.452, 2.092); work (-0.016)
F7: at (-0.294, -3.768, 0.851); relaxed (-0.346, -3.839, 0.696); force (-3.463, -3.077, -1.551); work (0.319)
F8: at (1.637, -3.225, 0.253); relaxed (1.651, -3.208, 0.180); force (0.472, 0.360, -0.346); work (0.019)
F9: at (0.708, -2.584, 2.094); relaxed (0.742, -2.503, 1.989); force (0.756, 1.860, -0.236); work (0.101)
C10: at (-1.046, 1.145, 0.172); relaxed (-1.056, 1.063, 0.119); force (-0.565, -4.110, 3.790); work (0.071)
C11: at (-0.608, 2.412, 0.654); relaxed (-0.556, 2.385, 0.649); force (1.822, 1.947, 3.630); work (0.012)
F12: at (-1.605, 3.042, 1.493); relaxed (-1.533, 2.964, 1.386); force (2.239, -1.042, -2.342); work (0.247)
F13: at (0.500, 2.120, 1.519); relaxed (0.504, 2.169, 1.477); force (-1.372, 0.713, -0.621); work (0.028)
H14: at (0.812, 0.049, -2.415); relaxed (0.819, 0.053, -2.503); force (0.337, -0.898, -1.067); work (0.046)
H15: at (1.543, -0.730, -0.709); relaxed (1.613, -0.835, -0.700); force (10.800, -2.676, -9.440); work (0.476)
H16: at (1.076, -0.255, 0.982); relaxed (1.079, -0.325, 0.928); force (1.253, -1.166, -2.411); work (0.108)
H17: at (-1.808, 1.261, -0.482); relaxed (-1.920, 1.245, -0.515); force (-2.636, 0.280, -1.977); work (0.178)
H18: at (-1.282, 0.321, 0.913); relaxed (-1.346, 0.433, 0.957); force (-1.054, 1.992, 0.512); work (0.157)
H19: at (-0.118, 3.005, -0.146); relaxed (-0.242, 3.076, -0.130); force (-1.122, 0.460, 0.708); work (0.092)

Sum of the work: 5.093 eV. Energy above the relaxed shape: 4.969 eV

## CC(=O)OCOC(=O)/C=C\C(C)C

C1: at (-2.762, 1.283, 3.756); relaxed (-2.762, 1.283, 3.756); force (0.001, -0.027, 0.029); work (0.000)
C2: at (-2.219, 2.126, 2.646); relaxed (-2.219, 2.126, 2.646); force (-0.008, -0.002, -0.004); work (0.000)
O3: at (-2.829, 2.948, 2.019); relaxed (-2.829, 2.948, 2.019); force (0.004, 0.004, -0.003); work (0.000)
O4: at (-0.906, 1.840, 2.433); relaxed (-0.906, 1.840, 2.433); force (0.007, 0.009, -0.014); work (0.000)
C5: at (-0.295, 2.544, 1.372); relaxed (-0.295, 2.544, 1.372); force (-0.002, -0.006, 0.008); work (0.000)
O6: at (-0.580, 1.919, 0.141); relaxed (-0.580, 1.919, 0.141); force (0.008, -0.002, 0.015); work (0.000)
C7: at (0.223, 0.865, -0.182); relaxed (0.223, 0.865, -0.182); force (0.037, -0.001, 0.041); work (0.000)
O8: at (1.147, 0.511, 0.505); relaxed (1.147, 0.511, 0.505); force (-0.032, 0.012, -0.029); work (0.000)
C9: at (-0.224, 0.294, -1.465); relaxed (-0.224, 0.294, -1.465); force (0.005, -0.038, -0.027); work (0.000)
C10: at (0.290, -0.800, -2.043); relaxed (0.290, -0.800, -2.043); force (-0.023, 0.034, -0.018); work (0.000)
C11: at (1.401, -1.685, -1.572); relaxed (1.401, -1.685, -1.572); force (-0.075, 0.004, 0.083); work (0.000)
C12: at (0.945, -3.141, -1.613); relaxed (0.945, -3.141, -1.613); force (-1.860, -0.349, 1.398); work (0.000)
C13: at (2.619, -1.478, -2.473); relaxed (2.619, -1.478, -2.473); force (0.022, -0.023, -0.014); work (0.000)
H14: at (-3.804, 1.531, 3.923); relaxed (-3.804, 1.531, 3.923); force (0.014, 0.000, -0.003); work (0.000)
H15: at (-2.181, 1.455, 4.661); relaxed (-2.181, 1.455, 4.661); force (-0.011, -0.002, -0.013); work (0.000)
H16: at (-2.660, 0.231, 3.496); relaxed (-2.660, 0.231, 3.496); force (-0.004, 0.021, 0.000); work (0.000)
H17: at (-0.703, 3.545, 1.298); relaxed (-0.703, 3.545, 1.298); force (-0.004, 0.010, -0.004); work (0.000)
H18: at (0.769, 2.521, 1.574); relaxed (0.769, 2.521, 1.574); force (-0.001, -0.004, -0.005); work (0.000)
H19: at (-1.035, 0.825, -1.941); relaxed (-1.035, 0.825, -1.941); force (-0.003, -0.002, -0.002); work (0.000)
H20: at (-0.147, -1.091, -2.997); relaxed (-0.147, -1.091, -2.997); force (0.007, 0.002, 0.018); work (0.000)
H21: at (1.668, -1.415, -0.555); relaxed (1.668, -1.415, -0.555); force (0.004, 0.005, 0.004); work (0.000)
H22: at (0.661, -3.429, -2.627); relaxed (0.661, -3.429, -2.627); force (-0.079, -0.009, 0.061); work (0.000)
H23: at (0.002, -3.325, -0.896); relaxed (0.088, -3.308, -0.961); force (2.081, 0.393, -1.590); work (0.144)
H24: at (1.752, -3.799, -1.291); relaxed (1.752, -3.799, -1.291); force (-0.069, -0.018, 0.070); work (0.000)
H25: at (2.373, -1.700, -3.513); relaxed (2.373, -1.700, -3.513); force (0.002, 0.000, -0.008); work (0.000)
H26: at (3.429, -2.142, -2.171); relaxed (3.429, -2.142, -2.171); force (-0.008, 0.011, 0.000); work (0.000)
H27: at (2.976, -0.451, -2.419); relaxed (2.976, -0.451, -2.419); force (-0.011, -0.021, 0.006); work (0.000)

Sum of the work: 0.144 eV. Energy above the relaxed shape: 0.161 eV

## O=C(O)/C=C/C=N/Br

O1: at (-0.549, 1.330, -2.132); relaxed (-0.587, 1.182, -2.256); force (-3.642, -4.471, -12.422); work (1.170)
C2: at (-0.290, 1.499, -1.088); relaxed (-0.236, 1.563, -1.170); force (2.234, 9.141, 4.169); work (0.182)
O3: at (-0.043, 2.989, -0.873); relaxed (-0.048, 2.863, -0.867); force (-0.039, -0.172, 1.060); work (0.014)
C4: at (-0.068, 0.706, -0.033); relaxed (0.046, 0.697, -0.004); force (1.192, 0.495, 4.502); work (0.131)
C5: at (-0.093, -0.581, -0.015); relaxed (-0.077, -0.631, -0.108); force (-1.625, -3.769, -8.600); work (0.481)
C6: at (0.148, -1.503, 0.926); relaxed (0.193, -1.510, 1.018); force (2.651, -4.931, 6.247); work (0.364)
N7: at (0.112, -2.903, 0.820); relaxed (0.053, -2.770, 0.840); force (-0.414, 4.380, -0.731); work (0.296)
Br8: at (0.563, -4.062, 2.270); relaxed (0.434, -3.783, 2.379); force (-0.075, 1.280, -0.422); work (0.160)
H9: at (-0.245, 3.575, -1.685); relaxed (-0.248, 3.361, -1.668); force (0.298, -2.360, 1.643); work (0.266)
H10: at (0.254, 1.275, 0.766); relaxed (0.351, 1.177, 0.916); force (0.347, 0.762, 2.238); work (0.147)
H11: at (-0.223, -1.096, -1.129); relaxed (-0.382, -1.080, -1.043); force (-0.228, 1.351, 2.647); work (0.143)
H12: at (0.575, -0.919, 1.822); relaxed (0.503, -1.067, 1.963); force (-0.699, -1.705, -0.333); work (0.128)

Sum of the work: 3.483 eV. Energy above the relaxed shape: 3.641 eV

## CC(=O)NCC(=O)O/N=C\CF

C1: at (-3.791, -1.922, -0.755); relaxed (-3.791, -1.922, -0.755); force (0.023, -0.031, 0.017); work (0.000)
C2: at (-2.758, -1.189, 0.061); relaxed (-2.758, -1.189, 0.061); force (-0.066, 0.016, 0.080); work (0.000)
O3: at (-2.971, -0.805, 1.198); relaxed (-2.971, -0.805, 1.198); force (0.023, -0.013, -0.047); work (0.000)
N4: at (-1.566, -0.972, -0.549); relaxed (-1.566, -0.972, -0.549); force (0.105, -0.013, -0.134); work (0.000)
C5: at (-0.528, -0.255, 0.138); relaxed (-0.528, -0.255, 0.138); force (0.227, 0.152, 0.183); work (0.000)
C6: at (0.631, -0.089, -0.809); relaxed (0.631, -0.089, -0.809); force (1.854, 0.658, -0.507); work (0.000)
O7: at (0.660, -0.507, -1.931); relaxed (0.660, -0.507, -1.931); force (0.228, 0.454, 0.908); work (0.000)
O8: at (1.834, 0.654, -0.309); relaxed (1.724, 0.587, -0.355); force (-3.497, -2.536, -2.399); work (0.332)
N9: at (1.590, 1.027, 0.990); relaxed (1.590, 1.027, 0.990); force (0.952, 0.633, 0.484); work (0.000)
C10: at (2.642, 1.666, 1.310); relaxed (2.642, 1.666, 1.310); force (0.082, 0.562, 1.351); work (0.000)
C11: at (3.816, 1.918, 0.419); relaxed (3.816, 1.918, 0.419); force (-0.077, -0.023, 0.052); work (0.000)
F12: at (4.746, 2.657, 1.118); relaxed (4.746, 2.657, 1.118); force (0.022, 0.018, 0.025); work (0.000)
H13: at (-4.631, -1.253, -0.927); relaxed (-4.631, -1.253, -0.927); force (-0.016, 0.013, -0.005); work (0.000)
H14: at (-4.152, -2.768, -0.175); relaxed (-4.152, -2.768, -0.175); force (0.008, 0.016, -0.012); work (0.000)
H15: at (-3.409, -2.272, -1.711); relaxed (-3.409, -2.272, -1.711); force (-0.001, 0.000, -0.005); work (0.000)
H16: at (-1.386, -1.271, -1.492); relaxed (-1.386, -1.271, -1.492); force (-0.041, -0.005, 0.028); work (0.000)
H17: at (-0.196, -0.779, 1.035); relaxed (-0.196, -0.779, 1.035); force (0.012, 0.030, -0.016); work (0.000)
H18: at (-0.872, 0.722, 0.478); relaxed (-0.872, 0.722, 0.478); force (0.023, 0.004, 0.006); work (0.000)
H19: at (2.661, 2.054, 2.320); relaxed (2.661, 2.054, 2.320); force (0.111, 0.059, 0.004); work (0.000)
H20: at (3.515, 2.474, -0.468); relaxed (3.515, 2.474, -0.468); force (0.018, -0.004, -0.001); work (0.000)
H21: at (4.272, 0.980, 0.106); relaxed (4.272, 0.980, 0.106); force (0.012, 0.010, -0.010); work (0.000)

Sum of the work: 0.332 eV. Energy above the relaxed shape: 0.359 eV